Acidities, computed (gas phase, 298.15 K, ±2 kJ/mol):

CC(=O)NC(=Cc1ccc(F)cc1)C1CC1:

ion formed                         atom  deprotonation enthalpy (kJ/mol)
CC(=O)[N-]C(=Cc1ccc(F)cc1)C1CC1    N     1435.0
[CH2-]C(=O)NC(=Cc1ccc(F)cc1)C1CC1  C     1530.1

CC(C)C1CCC=C1N:

ion formed          atom  deprotonation enthalpy (kJ/mol)
CC(C)C1CCC=C1[NH-]  N     1554.1